Calculated reaction energies (gas phase, 298.15 K, ±0.6 kcal/mol)

reaction	type	reaction enthalpy (kcal/mol)	ΔG (kcal/mol)
C=CC(OC(=O)Cc1ccco1)P(C)C + hydrogen ([H][H]) ⇌ CCC(OC(=O)Cc1ccco1)P(C)C	hydrogenation of the C=C bond	-30.0	-21.6
C=CC(OC(C)=O)C(=C)C + water (O) ⇌ C=C(C)C(OC(C)=O)C(C)O	addition of water to the C=C bond	-13.9	-2.1
C=CC(OC(C)=O)C(=O)O + hydrogen chloride (Cl) ⇌ CC(=O)OC(C(=O)O)C(C)Cl	addition of hydrogen chloride to the C=C bond	-17.1	-6.2